Calculated reaction enthalpies from bond strengths (isolated molecules, 298.15 K, bond dissociation enthalpies in kcal/mol, ±0.6 kcal/mol)

C=CCNS(=O)(=O)c1cccc([N+](=O)[O-])c1 + O -> C=CCNS(=O)(=O)c1cccc(O)c1 + O=[NH+][O-]
Broken: C-N in C=CCNS(=O)(=O)c1cccc([N+](=O)[O-])c1 71.9, O-H in O 118.6
Formed: C-O in C=CCNS(=O)(=O)c1cccc(O)c1 111.6, N-H in O=[NH+][O-] 70.4
ΔH = 190.5 - 182.0 = 8.5 kcal/mol

C=Cc1cccc(S(=O)(=O)NCC#N)c1 + [H][H] -> C=Cc1cccc(S(N)(=O)=O)c1 + CC#N
Broken: N-C in C=Cc1cccc(S(=O)(=O)NCC#N)c1 80.9, H-H in [H][H] 104.1
Formed: N-H in C=Cc1cccc(S(N)(=O)=O)c1 108.2, C-H in CC#N 96.3
ΔH = 185.0 - 204.5 = -19.5 kcal/mol

C=Cc1cccc(S(=O)(=O)NCC(C)C)c1 + Cl -> C=Cc1cccc(S(=O)(=O)NCC(C)(C)Cl)c1 + [H][H]
Broken: C-H in C=Cc1cccc(S(=O)(=O)NCC(C)C)c1 97.3, Cl-H in Cl 103.0
Formed: C-Cl in C=Cc1cccc(S(=O)(=O)NCC(C)(C)Cl)c1 86.1, H-H in [H][H] 104.1
ΔH = 200.3 - 190.2 = 10.1 kcal/mol